Computed positions (bohr) and forces (hartree/bohr, ±0.00018), distorted molecules. Atoms in the order of the SMILES, hydrogens last

C[Si](C)(C)NC(=O)Nc1ccc(C(F)(F)F)cc1

Energy above the relaxed shape: 0.4056 hartree

{"atoms": ["C", "Si", "C", "C", "N", "C", "O", "N", "C", "C", "C", "C", "C", "F", "F", "F", "C", "C", "H", "H", "H", "H", "H", "H", "H", "H", "H", "H", "H", "H", "H", "H", "H"],
 "positions": [[-7.398, 0.179, 2.542], [-5.292, 2.834, 1.943], [-6.059, 5.488, 4.516], [-6.235, 4.407, -1.203], [-2.148, 2.191, 2.397], [-0.895, 0.653, 0.662], [-2.085, -0.312, -1.427], [1.27, 0.338, 1.268], [3.226, -1.247, 0.027], [5.617, -1.588, 0.327], [7.561, -2.97, -0.456], [7.011, -3.933, -3.043], [8.621, -5.57, -3.99], [9.809, -7.659, -2.577], [11.195, -4.544, -4.197], [8.123, -6.274, -6.367], [4.314, -4.011, -3.414], [2.685, -2.431, -2.655], [-7.286, -0.547, 4.05], [-7.059, -1.169, 1.045], [-9.621, 0.613, 2.222], [-5.793, 4.4, 6.615], [-4.809, 7.247, 4.244], [-7.927, 6.029, 4.281], [-5.691, 3.019, -2.644], [-8.086, 4.911, -1.281], [-5.04, 6.287, -1.252], [-1.086, 2.896, 3.809], [2.182, 0.836, 2.507], [5.937, -0.221, 2.49], [9.481, -2.621, 0.176], [4.014, -4.98, -5.492], [0.739, -2.477, -3.249]],
 "forces": [[-0.0746, 0.0957, -0.2199], [-0.049, 0.0654, 0.0085], [0.0715, -0.0452, 0.0267], [0.0965, 0.0022, 0.0231], [0.0021, -0.0155, -0.0259], [-0.235, 0.0072, -0.1065], [0.0509, 0.0478, 0.1032], [0.1697, -0.1557, -0.1492], [-0.1267, -0.023, -0.1596], [0.041, 0.1032, 0.2018], [0.0322, -0.0112, -0.1057], [-0.1017, 0.0595, 0.1707], [0.2118, -0.1017, -0.0739], [-0.0748, 0.0076, -0.0121], [-0.0393, 0.0317, -0.0131], [-0.0059, -0.0129, 0.0197], [0.1079, -0.0823, -0.1661], [-0.1023, 0.0681, 0.1235], [0.0198, -0.1056, 0.2157], [0.0043, -0.0098, -0.0026], [0.0533, 0.0006, 0.0075], [-0.0063, 0.0393, -0.0547], [-0.016, -0.029, 0.0118], [-0.0383, 0.0091, -0.0004], [-0.0015, 0.013, -0.0045], [-0.0559, 0.0103, -0.0005], [-0.0204, -0.0387, -0.0079], [-0.0042, 0.0015, 0.0003], [0.0913, 0.0916, 0.1875], [0.0106, -0.0392, -0.0521], [-0.0052, -0.0091, 0.0039], [-0.0058, 0.019, 0.0564], [-0.0004, 0.0059, -0.0055]]}

C=C(C)[C@H](CO)CBr

Energy above the relaxed shape: 0.0117 hartree

{"atoms": ["C", "C", "C", "C", "C", "O", "C", "Br", "H", "H", "H", "H", "H", "H", "H", "H", "H", "H", "H"],
 "positions": [[3.188, 2.258, -0.353], [0.902, 1.186, -0.588], [-0.584, 1.639, -2.987], [-0.166, -0.409, 1.392], [0.158, -3.18, 0.683], [2.71, -3.884, 0.513], [-2.913, 0.084, 2.037], [-3.618, 3.57, 3.103], [4.257, 2.072, 1.31], [4.063, 3.376, -1.881], [0.348, 2.641, -4.412], [-1.232, -0.185, -3.757], [-2.373, 2.729, -2.504], [0.996, -0.092, 3.189], [-0.617, -4.344, 2.231], [-0.921, -3.632, -0.995], [3.442, -2.65, -0.519], [-4.162, -0.261, 0.34], [-3.616, -1.152, 3.467]],
 "forces": [[-0.0057, 0.0048, -0.0244], [0.0161, 0.0337, -0.0319], [-0.0472, -0.0181, 0.0316], [0.0088, -0.0012, 0.0456], [-0.0089, -0.0153, 0.0266], [-0.0123, -0.0146, 0.009], [-0.0175, 0.0032, -0.0355], [0.0036, -0.0097, -0.0018], [0.0119, -0.0032, 0.0205], [-0.009, -0.0075, 0.009], [0.0201, 0.0144, -0.0171], [0.0012, 0.0063, -0.0005], [0.0204, -0.0122, -0.0058], [-0.0145, -0.0053, -0.0226], [0.0008, 0.0041, -0.0068], [-0.0008, -0.001, -0.0093], [0.0193, 0.0183, -0.0174], [0.0138, 0.0076, 0.0168], [-0.0002, -0.0042, 0.0142]]}

C/N=C(\C)C(F)F

Energy above the relaxed shape: 0.0110 hartree

{"atoms": ["C", "N", "C", "C", "C", "F", "F", "H", "H", "H", "H", "H", "H", "H"],
 "positions": [[-0.085, -1.963, -3.083], [1.636, -0.865, -1.333], [0.543, 0.289, 0.466], [-2.249, 0.571, 0.874], [2.265, 1.495, 2.371], [1.775, 0.548, 4.711], [1.788, 4.02, 2.497], [-1.197, -3.474, -2.372], [-1.163, -0.663, -4.167], [1.216, -2.966, -4.629], [-2.644, 1.66, 2.568], [-3.135, -1.28, 1.053], [-3.113, 1.519, -0.737], [4.245, 1.2, 1.92]],
 "forces": [[0.0588, -0.0433, -0.0669], [-0.0055, 0.0099, 0.0154], [0.0046, 0.0062, 0.0097], [-0.0001, 0.0003, 0.0009], [-0.0009, 0.0007, 0.001], [0.0001, -0.0003, -0.0001], [0.0003, -0.0001, -0.0003], [-0.0145, -0.0086, 0.0133], [-0.0141, 0.0158, -0.0023], [-0.0294, 0.0193, 0.0297], [0.0004, -0.0001, 0.0], [0.0001, 0.0003, -0.0001], [0.0, 0.0, -0.0001], [0.0002, 0.0, 0.0]]}

N#C[C@@H]1CC[C@H](C=O)CC1

Energy above the relaxed shape: 0.0121 hartree

{"atoms": ["N", "C", "C", "C", "C", "C", "C", "O", "C", "C", "H", "H", "H", "H", "H", "H", "H", "H", "H", "H", "H"],
 "positions": [[-3.396, -5.04, 1.529], [-2.142, -3.953, -0.012], [-0.658, -2.604, -1.894], [2.036, -2.155, -0.866], [2.026, -0.419, 1.308], [0.766, 2.142, 0.755], [0.95, 3.871, 2.904], [-0.769, 4.919, 3.898], [-1.872, 1.726, -0.24], [-1.944, -0.043, -2.503], [-0.56, -3.807, -3.55], [3.096, -1.436, -2.417], [2.888, -4.024, -0.351], [1.041, -1.308, 2.944], [4.012, -0.102, 1.957], [1.991, 3.009, -0.764], [2.861, 4.071, 3.761], [-2.681, 3.512, -0.733], [-3.081, 0.992, 1.289], [-0.79, 0.774, -4.028], [-3.821, -0.321, -3.11]],
 "forces": [[0.0452, 0.039, -0.054], [-0.0509, -0.0445, 0.0582], [0.0002, 0.0078, 0.0059], [-0.0108, -0.0376, -0.0092], [0.0156, 0.0157, 0.0446], [0.0187, -0.0159, -0.0382], [0.0274, -0.0084, 0.0174], [-0.0292, 0.0175, 0.0097], [-0.0085, -0.0043, 0.0092], [0.037, -0.0017, 0.0057], [-0.0008, 0.0001, -0.0045], [0.0124, 0.009, -0.0123], [-0.0065, 0.0159, -0.0031], [0.0045, 0.0043, -0.01], [-0.0138, -0.0014, -0.0038], [-0.0113, -0.0041, 0.0092], [0.0012, -0.0002, -0.0065], [-0.0066, 0.0118, -0.0048], [0.0048, 0.0001, -0.0036], [-0.0075, 0.0001, 0.0003], [-0.021, -0.0032, -0.01]]}